## Proton affinities (calculated, isolated molecules, 298.15 K, from a machine-learned potential, ±0.6 kcal/mol)

### O=C(NCC1CC1)c1cccc(S)c1

ion formed: atom | proton affinity (kcal/mol)
[OH+]=C(NCC1CC1)c1cccc(S)c1: O | 219.9
O=C(NCC1CC1)c1cccc([SH2+])c1: S | 189.6

### O=C(NCCO)c1cccc(-c2ccccc2)c1

OCCNC(=[OH+])c1cccc(-c2ccccc2)c1: O | 225.6